## Conformers, calculated (isolated molecules, atoms numbered as in the SMILES, hydrogens last, ±0.004 eV)

### CC(C)c1ccc(OC(F)(F)F)[nH]1

{"conformer": "1", "shape": "C1-C2-C4-C5 119°; C6-C7-O8-C9 83°; C7-O8-C9-F10 -64°", "relative_energy_ev": 0.000}
{"conformer": "2", "shape": "C1-C2-C4-C5 -117°; C6-C7-O8-C9 83°; C7-O8-C9-F10 176°", "relative_energy_ev": 0.007}
{"conformer": "3", "shape": "C1-C2-C4-C5 -118°; C6-C7-O8-C9 0°; C7-O8-C9-F10 61°", "relative_energy_ev": 0.059}
{"conformer": "4", "shape": "C1-C2-C4-C5 62°; C6-C7-O8-C9 0°; C7-O8-C9-F10 180°", "relative_energy_ev": 0.094}

### CC(C)c1ccc(P(C)C)[nH]1

{"conformer": "1", "shape": "C1-C2-C4-C5 -118°; C6-C7-P8-C9 50°", "relative_energy_ev": 0.000}
{"conformer": "2", "shape": "C1-C2-C4-C5 62°; C6-C7-P8-C9 50°", "relative_energy_ev": 0.018}
{"conformer": "3", "shape": "C1-C2-C4-C5 118°; C6-C7-P8-C9 131°", "relative_energy_ev": 0.019}
{"conformer": "4", "shape": "C1-C2-C4-C5 -61°; C6-C7-P8-C9 130°", "relative_energy_ev": 0.040}

### CC(C)c1ccc([SiH3])[nH]1

{"conformer": "1", "shape": "C1-C2-C4-C5 -117°", "relative_energy_ev": 0.000}
{"conformer": "2", "shape": "C1-C2-C4-C5 62°", "relative_energy_ev": 0.015}